Geometry, computed (isolated molecules, Å, at the energy minimum)

**C=C([C@H]1SC[C@@H]2CCC[C@]21S)C(C)(C)C, C13H22S2**

Rotational constants (GHz): 0.732, 0.385, 0.346

37
C=C([C@H]1SC[C@@H]2CCC[C@]21S)C(C)(C)C
H 2.6639 2.2127 2.3915
C 0.1461 1.3208 0.3486
H 0.2725 -1.5495 2.0508
H 1.1783 0.3870 1.9132
H -0.1379 1.2495 3.7418
H 1.7509 0.1542 -0.4489
H 2.5101 3.0737 -0.3432
C -0.8585 -1.7385 -1.2564
H -0.4842 -3.4308 -2.5262
H -2.6764 -2.3404 -2.2624
S -1.6963 0.4639 2.0784
C -0.2120 -3.0947 -1.5253
H -1.7162 2.7893 0.6174
H -0.7342 2.5957 2.7469
H -0.8488 0.2191 -2.2472
C -0.9476 0.2286 0.4030
H 0.4905 -2.9222 0.8435
H 0.6397 -0.7100 -2.4522
H 1.5294 3.3934 1.7381
C 0.7516 1.3831 1.7530
C -0.3841 1.5644 2.7302
C 2.4293 2.1309 0.1951
C 1.4119 1.1894 -0.5014
H -1.7323 0.4871 -0.3023
C -0.4448 -0.7845 -2.3820
H 1.2567 1.4438 -1.5477
H 0.8753 -3.0346 -1.4722
C -2.3833 -1.9241 -1.2976
C 1.8992 2.3745 1.6342
H -2.9164 -0.9824 -1.1693
C 0.1386 -1.9226 1.0456
H 3.4204 1.6807 0.2030
S -0.6275 2.9069 -0.1563
C -0.4871 -1.1897 0.1201
H -0.8179 -1.1663 -3.3332
H -0.5523 -3.8503 -0.8178
H -2.7065 -2.6081 -0.5130

**C=C([C@H]1SC[C@@H]2CCC[C@@]21S)C(C)(C)C, C13H22S2**

Rotational constants (GHz): 0.819, 0.378, 0.320

37
C=C([C@H]1SC[C@@H]2CCC[C@@]21S)C(C)(C)C
H 0.3862 -2.1671 2.3401
S 0.7686 -1.2322 -1.8021
C 1.9028 1.6386 -2.7710
H -2.2964 0.2840 2.8142
H -1.5317 -3.2056 1.6982
C 2.0554 2.0356 0.3442
C 0.5437 -1.3009 1.7167
C 0.8113 0.3839 -0.9637
C 2.2252 0.7776 -0.5083
H 2.6952 -0.0131 0.0753
H -2.4536 -0.6257 -0.8663
C 2.9756 1.0749 -1.8075
C -1.9120 -1.1218 1.2009
H -2.6763 0.9355 1.2189
H -1.7062 -2.1499 3.1087
C -0.1919 0.5251 0.2028
H -2.0018 -2.3067 -0.6202
C -2.5147 -1.4593 -0.1676
C -2.0680 -2.3453 2.0993
C -2.7005 0.0350 1.8327
H 3.7968 1.7715 -1.6425
H -1.1343 0.8617 -0.2238
C -0.4552 -0.6954 1.0683
S 0.4543 1.9253 1.2032
H -3.1235 -2.6098 2.1668
C 0.5450 1.4152 -2.0774
H 2.0600 2.6961 -2.9757
H -3.5684 -1.7145 -0.0446
H 1.9436 1.1185 -3.7257
H 2.8463 2.1276 1.0856
H 1.0984 -1.9792 -0.7421
H 3.3967 0.1549 -2.2075
H 2.0656 2.9275 -0.2816
H -0.2344 1.0758 -2.7594
H 0.1902 2.3336 -1.6070
H 1.5532 -0.9160 1.6658
H -3.7452 -0.2553 1.9524

**FC(F)[P@H]Cc1ccccc1, C8H9F2P**

Rotational constants (GHz): 1.661, 0.582, 0.524

20
FC(F)[P@H]Cc1ccccc1
C -2.6222 0.6405 0.0393
H -0.2465 0.1717 2.4106
H 1.2235 1.0990 -1.2144
H -2.4225 1.2782 2.0803
H 2.1653 0.9183 1.2287
H 1.3428 -2.0762 -0.1003
C -0.7465 0.1012 1.4527
C 2.2148 0.6514 -1.1691
H 1.2676 -1.7061 1.6106
P 2.6662 -0.1506 0.4511
C 1.1898 -1.2673 0.6146
H -0.3613 -1.2672 -1.6166
H -3.5746 1.1293 -0.1063
C -1.9724 0.7269 1.2668
F 3.1287 1.6139 -1.4618
H -2.5370 -0.1553 -1.9522
C -0.8123 -0.7089 -0.8063
F 2.2864 -0.2954 -2.1504
C -0.1511 -0.6239 0.4189
C -2.0387 -0.0796 -0.9961

**COCc1ncccc1-c1cccs1, C11H11NOS**

Rotational constants (GHz): 0.926, 0.510, 0.349

25
COCc1ncccc1-c1cccs1
H 1.9872 -2.2476 -3.1409
H -2.3217 -2.1895 2.1408
H -0.7834 -1.4075 2.5441
H 0.6860 3.6355 1.9399
C -0.8815 0.4514 0.5414
C 0.8503 2.1042 0.4381
S 1.5738 1.2620 -2.5033
C 1.0735 -1.0464 -1.5253
H -1.5573 -0.8578 -1.0188
C 0.2876 0.9345 -0.0788
C 0.2646 2.7323 1.5238
C -1.5947 -0.7878 0.0663
C -1.2485 -2.1836 1.9338
H -1.3686 2.6234 2.9227
C -0.8790 2.1688 2.0715
H -2.6347 -0.7210 0.3948
H -0.8233 -3.1502 2.1879
C 0.9015 0.2864 -1.2447
C 2.0850 -0.1072 -3.3890
H 1.7508 2.5051 -0.0079
N -1.4441 1.0600 1.5931
O -1.0072 -1.9837 0.5539
C 1.7526 -1.2689 -2.7523
H 2.5950 0.0156 -4.3291
H 0.7360 -1.8278 -0.8619

**CCN(O)c1nnsn1, C3H6N4OS**

Rotational constants (GHz): 2.963, 1.019, 0.828

15
CCN(O)c1nnsn1
N 1.8710 -0.5286 -1.4473
C 0.7372 0.0912 -0.9707
N 0.6937 0.4984 0.3492
H -1.0227 -1.1713 1.7116
H -0.4359 1.2692 1.8706
N -0.2184 0.3652 -1.8365
H 2.2609 -0.0585 1.2482
H -1.0775 1.5203 0.2466
H -2.4499 -0.1475 1.5317
O 1.3720 -0.4199 1.1910
C -0.6205 0.7907 0.9116
N 1.7805 -0.7335 -2.7182
S 0.3334 -0.1534 -3.2698
C -1.5048 -0.4341 1.0737
H -1.7193 -0.8883 0.1083